# Computed bonds broken and formed (isolated molecules, 298.15 K, bond dissociation enthalpies in kcal/mol, from a machine-learned potential, ±0.5 kcal/mol)

O=C(NCCl)NCCO + bromine, BrBr → ClCBr + O=C(NBr)NCCO; broken C-N in O=C(NCCl)NCCO 91.0, Br-Br in bromine, BrBr 46.0; formed C-Br in ClCBr 64.6, N-Br in O=C(NBr)NCCO 52.5; ΔH 137.0 - 117.1 = 19.9 kcal/mol